Heats of reaction (computed, gas phase, 298.15 K, from a machine-learned potential, ±0.03 eV)

reaction	heat of reaction (eV)	Gibbs energy of reaction (eV)
C#Cc1ccnc(OC)c1 + nitric acid, O[N+](=O)[O-] ⇌ C#Cc1cc(OC)ncc1[N+](=O)[O-] + water, O	-1.067	-1.007
C#Cc1ccnc(OC)c1 + chlorine, ClCl ⇌ C#Cc1cc(Cl)nc(OC)c1 + hydrogen chloride, Cl	-1.316	-1.296
C#Cc1ccnc(OC)c1 + nitric acid, O[N+](=O)[O-] ⇌ C#Cc1ccnc(OC)c1[N+](=O)[O-] + water, O	-0.926	-0.885
C#Cc1ccnc(OC)c1 + methane, C ⇌ acetylene, C#C + COc1cc(C)ccn1	0.276	0.250